# Geometry, calculated (isolated molecules, Å, at the energy minimum)

## CC/C=N/OC(=O)CCl, C5H8ClNO2

Rotational constants (GHz): 2.691, 0.602, 0.497

17
C5H8ClNO2
H 2.5544 -1.1779 -1.0832
H -1.2921 1.9982 -0.1594
H 0.8638 -1.8525 -2.7764
Cl -3.1920 2.7437 1.0076
H 1.6031 -2.5084 -0.4913
C 1.2246 -0.6767 0.4581
N 0.1998 0.0761 0.4940
C -1.8539 1.6388 0.6963
H 1.8722 -0.7530 1.3278
H -2.2550 0.6622 0.4463
O -1.0871 2.1047 2.9406
C 0.5613 -1.2589 -1.9167
O 0.1276 0.6994 1.7683
C -0.9464 1.5337 1.9050
C 1.5435 -1.4545 -0.7740
H -0.4423 -1.5605 -1.6249
H 0.5185 -0.2144 -2.2182

## CC/C=N\OC(=O)CCl, C5H8ClNO2

Rotational constants (GHz): 3.963, 0.559, 0.511

17
C5H8ClNO2
O -1.5240 0.0573 2.6271
H 0.2868 0.0336 -2.3982
C 2.5456 -0.4135 -0.2691
C -1.5348 0.3399 1.4702
C 1.3742 -1.1955 -0.8679
C 0.3063 -0.2727 -1.3586
H 3.3261 -1.0974 0.0572
O -0.5331 -0.1537 0.6792
H -2.0815 2.0779 0.3428
N -0.6267 0.2661 -0.6749
H 1.7180 -1.8001 -1.7056
H 2.9762 0.2698 -0.9995
H -3.0252 0.6501 -0.0402
H 2.2145 0.1655 0.5903
Cl -3.8146 1.7295 1.8945
H 0.9545 -1.8609 -0.1166
C -2.5624 1.2040 0.7694